Reaction energies (computed, gas phase, 298.15 K, from a machine-learned potential, ±0.03 eV):

| reaction | heat of reaction (eV) | ΔG (eV) |
| --- | --- | --- |
| O=C(CCO)CCCO + C#N = N#CC(O)(CCO)CCCO | -0.494 | 0.055 |
| O=C(CCO)CCCO = O=CCCC(=O)CCO + [H][H] | 0.697 | 0.329 |
| O=C(CCO)CCCO + CO = COC(O)(CCO)CCCO | -0.290 | 0.292 |
| O=C(CCO)CCCO + C = CC(=O)CCO + CCCO | 0.158 | 0.040 |
| O=C(CCO)CCCO = C=CCC(=O)CCO + O | 0.437 | -0.052 |
| O=C(CCO)CCCO = C=CC(=O)CCCO + O | 0.448 | -0.007 |
| O=C(CCO)CCCO + CN = CN=C(CCO)CCCO + O | 0.037 | 0.084 |
| O=C(CCO)CCCO + [H][H] = OCCCC(O)CCO | -0.615 | -0.168 |